## Heats of reaction (computed, gas phase, 298.15 K, ±0.8 kcal/mol)

reaction,type,ΔH (kcal/mol)
CC(=O)Nc1ncccc1C(C)=O + C#N ⇌ CC(=O)Nc1ncccc1C(C)(O)C#N,addition of hydrogen cyanide to the carbonyl group,-8.7
CC(=O)Nc1ncccc1C(C)=O + ClCl ⇌ CC(=O)Nc1ncccc1C(=O)CCl + Cl,chlorination of a saturated carbon,-23.6